Computed molecules in contact (isolated molecules, best geometry found, against the relaxed molecules far apart, ±0.4 kJ/mol):

pair                       binding energy (kJ/mol)  closest contact
BrC1C=CC=C1 with c1ccncc1  18.7                     H···N 2.49 Å

22
BrC1C=CC=C1 and c1ccncc1, binding energy 18.7 kJ/mol
Br -1.6951 0.0331 -2.6521
C -1.4033 0.8937 -0.9168
C -2.5330 1.8069 -0.5603
C -3.0538 1.4095 0.6129
C -2.3423 0.2069 1.0776
C -1.3915 -0.1175 0.1854
H -0.4464 1.4018 -1.0296
H -2.8317 2.6463 -1.1660
H -3.8651 1.8850 1.1417
H -2.5643 -0.3228 1.9909
H -0.6979 -0.9423 0.2222
C 2.2281 -1.8672 0.6257
C 2.2272 -0.6965 1.3724
C 2.0463 0.5123 0.7111
N 1.8736 0.6164 -0.6096
C 1.8762 -0.5186 -1.3151
C 2.0465 -1.7765 -0.7480
H 2.3669 -2.8269 1.1028
H 2.3631 -0.7133 2.4438
H 2.0347 1.4421 1.2653
H 1.7248 -0.4148 -2.3815
H 2.0369 -2.6575 -1.3728